**Reaction energies (calculated, gas phase, 298.15 K, ±0.03 eV)**

reaction,reaction enthalpy (eV),Gibbs energy of reaction (eV)
NCCC(O)C(O)CF + ClCl -> NCC(Cl)C(O)C(O)CF + Cl,-1.168,-1.124
Nc1ccc(CC(O)C(O)[N+](=O)[O-])cc1 -> Nc1ccc(CC(O)C(=O)[N+](=O)[O-])cc1 + [H][H],1.049,0.649